Computed bond strengths (isolated molecules, 298.15 K, some bonds left out, ±2 kJ/mol)

c1cc2c[nH]cc2cn1:

bond: radicals formed | bond dissociation enthalpy (kJ/mol)
C-H: [c]1[nH]cc2cnccc12 + [H] | 503
C-H: [c]1[nH]cc2ccncc12 + [H] | 503
C-H: [c]1cncc2c[nH]cc12 + [H] | 473
C-H: [c]1cc2c[nH]cc2cn1 + [H] | 457
C-H: [c]1nccc2c[nH]cc12 + [H] | 438
N-H: C1=c2ccncc2=C[N]1 + [H] | 344

[SiH3]C1CC1C=CS:

C-C: [SiH3]C1[CH]C1 + [CH]=CS | 460
C-H: [SiH3]C1[CH]C1C=CS + [H] | 449
C-H: [SiH3]C1CC1[C]=CS + [H] | 448
C-H: [SiH3]C1CC1C=[C]S + [H] | 441
C-H: [SiH3][C]1CC1C=CS + [H] | 429
C-Si: [SiH3] + SC=CC1[CH]C1 | 398
Si-H: [SiH2]C1CC1C=CS + [H] | 386
C-H: [SiH3]C1C[C]1C=CS + [H] | 382
C-S: [CH]=CC1CC1[SiH3] + [SH] | 364
S-H: [SiH3]C1CC1C=C[S] + [H] | 329

NCOC(=O)C(N)C1CC1:

C-H: NCOC(=O)C(N)C1[CH]C1 + [H] | 458
C-H: NCOC(=O)C(N)[C]1CC1 + [H] | 449
N-H: [NH]COC(=O)C(N)C1CC1 + [H] | 433
N-H: [NH]C(C(=O)OCN)C1CC1 + [H] | 424
C-O: NC[O] + NC([C]=O)C1CC1 | 414
C-H: N[CH]OC(=O)C(N)C1CC1 + [H] | 412
C-N: [NH2] + [CH2]OC(=O)C(N)C1CC1 | 379
C-C: NCO[C]=O + N[CH]C1CC1 | 351
C-H: NCOC(=O)[C](N)C1CC1 + [H] | 332
C-C: N[CH]C(=O)OCN + [CH]1CC1 | 326
C-N: NCOC(=O)[CH]C1CC1 + [NH2] | 321

O=C1OC(C2CC2)CC1S:

C-H: O=C1OC(C2[CH]C2)CC1S + [H] | 457
C-H: O=C1OC([C]2CC2)CC1S + [H] | 452
C-C: O=C1O[CH]CC1S + [CH]1CC1 | 417
C-H: O=C1OC(C2CC2)[CH]C1S + [H] | 415
C-H: O=C1O[C](C2CC2)CC1S + [H] | 399
S-H: O=C1OC(C2CC2)CC1[S] + [H] | 371
C-H: O=C1OC(C2CC2)C[C]1S + [H] | 352
C-S: O=C1[CH]CC(C2CC2)O1 + [SH] | 288

CC(=O)Cc1ccc(N)s1:

C-H: CC(=O)Cc1c[c]c(N)s1 + [H] | 486
C-H: CC(=O)Cc1[c]cc(N)s1 + [H] | 481
C-N: CC(=O)Cc1cc[c]s1 + [NH2] | 439
C-C: [CH2]C(C)=O + Nc1cc[c]s1 | 426
C-H: [CH2]C(=O)Cc1ccc(N)s1 + [H] | 404
C-C: [CH3] + Nc1ccc(C[C]=O)s1 | 356
N-H: CC(=O)Cc1ccc([NH])s1 + [H] | 337
C-H: CC(=O)[CH]c1ccc(N)s1 + [H] | 322
C-C: C[C]=O + [CH2]c1ccc(N)s1 | 279

[N-]=[N+]=NC1CC(S)CO1:

C-H: [N-]=[N+]=NC1[CH]C(S)CO1 + [H] | 414
C-H: [N-]=[N+]=NC1CC(S)[CH]O1 + [H] | 392
C-H: [N-]=[N+]=NC1C[C](S)CO1 + [H] | 389
C-H: [N-]=[N+]=N[C]1CC(S)CO1 + [H] | 383
S-H: [N-]=[N+]=NC1CC([S])CO1 + [H] | 367
C-S: [N-]=[N+]=NC1C[CH]CO1 + [SH] | 303
C-N: [N]=[N+]=[N-] + SC1C[CH]OC1 | 303

Cc1cnncc1NO:

C-H: Cc1cnn[c]c1NO + [H] | 456
C-H: Cc1[c]nncc1NO + [H] | 455
C-C: [CH3] + ONc1[c]cnnc1 | 435
C-H: [CH2]c1cnncc1NO + [H] | 378
C-N: Cc1[c]cnnc1 + [NH]O | 353
N-H: Cc1cnncc1[N]O + [H] | 320
O-H: Cc1cnncc1N[O] + [H] | 312
N-O: Cc1cnncc1[NH] + [OH] | 218

CC(=O)NCC=Cc1cccc(CN)c1:

C-C: [CH]=CCNC(C)=O + NCc1c[c]ccc1 | 494
C-H: CC(=O)NCC=Cc1cc[c]c(CN)c1 + [H] | 474
C-H: CC(=O)NCC=Cc1[c]ccc(CN)c1 + [H] | 472
C-H: CC(=O)NCC=Cc1[c]c(CN)ccc1 + [H] | 471
C-H: CC(=O)NCC=Cc1c[c]cc(CN)c1 + [H] | 470
C-H: CC(=O)NC[C]=Cc1cccc(CN)c1 + [H] | 454
N-H: CC(=O)[N]CC=Cc1cccc(CN)c1 + [H] | 454
C-H: CC(=O)NCC=[C]c1cccc(CN)c1 + [H] | 425
N-H: CC(=O)NCC=Cc1cccc(C[NH])c1 + [H] | 424
C-H: [CH2]C(=O)NCC=Cc1cccc(CN)c1 + [H] | 415
C-N: C[C]=O + [NH]CC=Cc1cccc(CN)c1 | 410
C-C: [CH2]NC(C)=O + [CH]=Cc1cccc(CN)c1 | 405
C-C: CC(=O)NCC=Cc1c[c]ccc1 + [CH2]N | 404
C-C: [CH3] + NCc1cccc(C=CCN[C]=O)c1 | 374
C-H: CC(=O)NCC=Cc1cccc([CH]N)c1 + [H] | 341
C-N: CC([NH])=O + [CH2]C=Cc1cccc(CN)c1 | 325
C-H: CC(=O)N[CH]C=Cc1cccc(CN)c1 + [H] | 322
C-N: [CH2]c1cccc(C=CCNC(C)=O)c1 + [NH2] | 313